# Deprotonation enthalpies, computed (isolated molecules, 298.15 K, ±2 kJ/mol)

## N#CCC(O)CC(N)=O

ion formed: atom; deprotonation enthalpy (kJ/mol)
N#CCC(O)CC([NH-])=O: N; 1435.9
N#CCC([O-])CC(N)=O: O; 1443.1
N#CCC(O)[CH-]C(N)=O: C; 1492.3
N#C[CH-]C(O)CC(N)=O: C; 1497.4

## N#CCC(O)CC1CC1

N#CCC([O-])CC1CC1: O; 1503.5
N#C[CH-]C(O)CC1CC1: C; 1520.8